Isomers of C14H20N6OSi, computed (gas phase, 298.15 K, ±1.3 kJ/mol)

isomer,relative enthalpy (kJ/mol)
CNc1cc(/N=C(\C(N)=O)c2cccnn2)c([Si](C)(C)C)[nH]1,4
CNc1cc(/N=C(/C(N)=O)c2cccnn2)c([Si](C)(C)C)[nH]1,0